Computed positions (Å), relaxed molecules. Atoms in the order of the SMILES, hydrogens last

C[C@H](C=O)/C=C/[SiH3]

C1: at (0.757, -2.201, 0.090)
C2: at (0.268, -0.925, 0.756)
C3: at (-0.960, -1.174, 1.611)
O4: at (-1.546, -2.226, 1.673)
C5: at (-0.082, 0.146, -0.241)
C6: at (0.285, 1.431, -0.159)
Si7: at (-0.215, 2.694, -1.422)
H8: at (1.661, -2.005, -0.484)
H9: at (0.967, -2.968, 0.833)
H10: at (-0.005, -2.595, -0.581)
H11: at (1.027, -0.520, 1.432)
H12: at (-1.310, -0.296, 2.183)
H13: at (-0.704, -0.185, -1.070)
H14: at (0.910, 1.724, 0.681)
H15: at (-0.990, 3.782, -0.796)
H16: at (-1.041, 2.026, -2.447)
H17: at (0.974, 3.293, -2.061)

CN(/C=C/N)CCC(=O)O

C1: at (-0.769, 1.446, -0.101)
N2: at (-0.004, 0.213, -0.024)
C3: at (0.321, -0.352, -1.285)
C4: at (-0.004, 0.146, -2.483)
N5: at (0.312, -0.467, -3.704)
C6: at (-0.619, -0.771, 0.880)
C7: at (-0.410, -0.423, 2.351)
C8: at (1.044, -0.382, 2.794)
O9: at (1.402, -0.751, 3.878)
O10: at (1.906, 0.123, 1.901)
H11: at (-0.936, 1.835, 0.899)
H12: at (-1.742, 1.293, -0.585)
H13: at (-0.207, 2.187, -0.665)
H14: at (0.909, -1.260, -1.213)
H15: at (-0.595, 1.045, -2.579)
H16: at (0.580, 0.191, -4.418)
H17: at (1.016, -1.185, -3.622)
H18: at (-0.159, -1.736, 0.674)
H19: at (-1.690, -0.870, 0.665)
H20: at (-0.848, 0.549, 2.585)
H21: at (-0.914, -1.153, 2.978)
H22: at (1.407, 0.324, 1.074)

C#CCc1cccc(/C=C\C(C)=O)c1

C1: at (0.401, 2.677, -2.194)
C2: at (0.657, 1.516, -2.398)
C3: at (0.967, 0.102, -2.592)
C4: at (0.688, -0.752, -1.371)
C5: at (0.499, -2.125, -1.521)
C6: at (0.286, -2.930, -0.408)
C7: at (0.245, -2.369, 0.862)
C8: at (0.404, -0.992, 1.026)
C9: at (0.336, -0.401, 2.369)
C10: at (-0.158, 0.804, 2.695)
C11: at (-0.839, 1.783, 1.802)
C12: at (-1.901, 1.320, 0.833)
O13: at (-0.594, 2.968, 1.928)
C14: at (0.649, -0.200, -0.098)
H15: at (0.180, 3.700, -2.014)
H16: at (2.020, 0.007, -2.867)
H17: at (0.391, -0.280, -3.435)
H18: at (0.528, -2.567, -2.509)
H19: at (0.147, -3.994, -0.533)
H20: at (0.072, -2.995, 1.728)
H21: at (0.765, -0.998, 3.167)
H22: at (-0.036, 1.160, 3.711)
H23: at (-2.849, 1.733, 1.178)
H24: at (-1.980, 0.239, 0.772)
H25: at (-1.695, 1.731, -0.154)
H26: at (0.820, 0.862, 0.022)

C[C@H](O)[C@H](O)[S@@](C)=O

C1: at (0.166, -1.664, 1.266)
C2: at (0.916, -0.914, 0.189)
O3: at (1.591, 0.170, 0.794)
C4: at (0.018, -0.451, -0.945)
O5: at (0.746, 0.376, -1.801)
S6: at (-1.546, 0.438, -0.530)
C7: at (-0.908, 1.798, 0.445)
O8: at (-1.865, 1.031, -1.868)
H9: at (-0.381, -2.504, 0.841)
H10: at (-0.542, -1.012, 1.776)
H11: at (0.869, -2.043, 2.003)
H12: at (1.647, -1.586, -0.275)
H13: at (1.981, 0.685, 0.080)
H14: at (-0.373, -1.330, -1.473)
H15: at (0.082, 0.817, -2.361)
H16: at (-0.530, 1.432, 1.395)
H17: at (-0.122, 2.292, -0.120)
H18: at (-1.752, 2.468, 0.587)

C[S@](=O)[C@H](N)C(=O)NC[SiH3]

C1: at (3.222, 0.244, 1.055)
S2: at (1.529, 0.727, 0.732)
O3: at (0.779, 0.445, 1.994)
C4: at (1.145, -0.675, -0.404)
N5: at (1.987, -0.584, -1.562)
C6: at (-0.338, -0.604, -0.792)
O7: at (-0.664, -0.611, -1.971)
N8: at (-1.199, -0.558, 0.237)
C9: at (-2.628, -0.388, 0.011)
Si10: at (-3.129, 1.431, 0.035)
H11: at (3.623, 0.971, 1.755)
H12: at (3.215, -0.746, 1.507)
H13: at (3.780, 0.265, 0.123)
H14: at (1.316, -1.564, 0.209)
H15: at (2.575, -1.397, -1.660)
H16: at (1.387, -0.516, -2.378)
H17: at (-0.805, -0.369, 1.154)
H18: at (-3.173, -0.955, 0.766)
H19: at (-2.861, -0.822, -0.960)
H20: at (-2.336, 2.164, -0.968)
H21: at (-4.569, 1.556, -0.263)
H22: at (-2.857, 1.988, 1.374)

Cc1ccc([C@H](CN)CCCO)cc1

C1: at (3.327, -3.768, 0.444)
C2: at (2.379, -2.611, 0.304)
C3: at (2.079, -2.076, -0.947)
C4: at (1.219, -0.990, -1.073)
C5: at (0.624, -0.408, 0.044)
C6: at (-0.305, 0.773, -0.093)
C7: at (0.309, 2.008, 0.571)
N8: at (-0.476, 3.206, 0.247)
C9: at (-1.719, 0.491, 0.461)
C10: at (-2.808, 0.416, -0.605)
C11: at (-3.024, 1.728, -1.346)
O12: at (-3.302, 2.807, -0.477)
C13: at (0.923, -0.947, 1.297)
C14: at (1.785, -2.027, 1.423)
H15: at (3.228, -4.460, -0.391)
H16: at (3.139, -4.317, 1.365)
H17: at (4.362, -3.425, 0.467)
H18: at (2.518, -2.516, -1.834)
H19: at (0.999, -0.595, -2.057)
H20: at (-0.382, 0.995, -1.162)
H21: at (1.358, 2.099, 0.272)
H22: at (0.291, 1.876, 1.654)
H23: at (-0.269, 3.503, -0.699)
H24: at (-0.210, 3.974, 0.848)
H25: at (-1.992, 1.272, 1.173)
H26: at (-1.705, -0.446, 1.017)
H27: at (-2.566, -0.366, -1.332)
H28: at (-3.747, 0.134, -0.126)
H29: at (-2.154, 1.958, -1.973)
H30: at (-3.879, 1.634, -2.015)
H31: at (-2.461, 3.035, -0.049)
H32: at (0.466, -0.528, 2.185)
H33: at (1.997, -2.430, 2.406)